## Computed enthalpies of isomers (isolated molecules, 298.15 K)

### C12H22N2O (±0.2 kcal/mol)

{"isomer": "CN[C@]12CCCC[C@@]13CN[C@H]3COCC2", "delta_h_relative_to_the_lowest_isomer_listed_kcal_per_mol": 0.0}
{"isomer": "CN[C@]12CCCC[C@]13CN[C@@H]3COCC2", "delta_h_relative_to_the_lowest_isomer_listed_kcal_per_mol": 3.7}
{"isomer": "CN[C@]12CCCC[C@]13CN[C@H]3COCC2", "delta_h_relative_to_the_lowest_isomer_listed_kcal_per_mol": 5.1}
{"isomer": "CN[C@]12CCCC[C@@]13CN[C@@H]3COCC2", "delta_h_relative_to_the_lowest_isomer_listed_kcal_per_mol": 24.4}

### C6H12N2O (±0.19 kcal/mol)

{"isomer": "CCN(C)/C=C/C(N)=O", "delta_h_relative_to_the_lowest_isomer_listed_kcal_per_mol": 0.0}
{"isomer": "CCN(C)/C=C\\C(N)=O", "delta_h_relative_to_the_lowest_isomer_listed_kcal_per_mol": 5.3}

### C9H14O2 (±0.2 kcal/mol)

{"isomer": "C=C(C)[C@H]1CC[C@@H]1CC(=O)O", "delta_h_relative_to_the_lowest_isomer_listed_kcal_per_mol": 0.0}
{"isomer": "C=C(C)[C@H]1CC[C@H]1CC(=O)O", "delta_h_relative_to_the_lowest_isomer_listed_kcal_per_mol": 0.5}

### C11H18N2OS (±0.2 kcal/mol)

{"isomer": "NCN1C[C@]23CC[C@@](S)(C=O)C[C@H]2C[C@H]13", "delta_h_relative_to_the_lowest_isomer_listed_kcal_per_mol": 0.0}
{"isomer": "NCN1C[C@]23CC[C@](S)(C=O)C[C@@H]2C[C@H]13", "delta_h_relative_to_the_lowest_isomer_listed_kcal_per_mol": 5.3}
{"isomer": "NCN1C[C@]23CC[C@](S)(C=O)C[C@H]2C[C@@H]13", "delta_h_relative_to_the_lowest_isomer_listed_kcal_per_mol": 50.5}

### C15H25NO3Si (±0.9 kcal/mol)

{"isomer": "C[Si](C)(C)C#C[C@H]1NC[C@@H]2CC[C@@H](OCCC(=O)O)[C@@H]21", "delta_h_relative_to_the_lowest_isomer_listed_kcal_per_mol": 0.0}
{"isomer": "C[Si](C)(C)[C@]1(C(=O)O)C[C@H](C#C[C@@H]2CCCCO2)CN1", "delta_h_relative_to_the_lowest_isomer_listed_kcal_per_mol": 5.4}

### C18H32N2S (±0.9 kcal/mol)

{"isomer": "C1C[C@H]2CCN(C[C@H]3NCC[C@H]4CSCC[C@@H]43)CC[C@@H]2C1", "delta_h_relative_to_the_lowest_isomer_listed_kcal_per_mol": 0.0}
{"isomer": "C=C(SC)[C@H]1CCCCC[C@H]1CN[C@@H]1CC[C@@H]2NCC[C@H]12", "delta_h_relative_to_the_lowest_isomer_listed_kcal_per_mol": 15.4}
{"isomer": "C1C[C@H](NC[C@H]2CC[C@@H]3CCSCC[C@@H]3C2)[C@@H]2CC[C@@H]2N1", "delta_h_relative_to_the_lowest_isomer_listed_kcal_per_mol": 17.3}